Enthalpies of homolysis, computed (gas phase, 298.15 K, some bonds left out, from a machine-learned potential, ±0.02 eV)

CN(C)C1CC(=O)NC1=O:

bond: radicals formed | enthalpy of homolysis (eV)
C-N: [CH3] + C[N]C1CC(=O)NC1=O | 3.366
C-N: C[N]C + O=C1[CH]CC(=O)N1 | 3.158
C-H: [CH2]N(C)C1CC(=O)NC1=O + [H] | 4.037
C-H: CN(C)[C]1CC(=O)NC1=O + [H] | 3.426
C-H: CN(C)C1[CH]C(=O)NC1=O + [H] | 4.142

CS(=O)(=O)c1cccnc1OO:

C-S: [CH3] + O=[S](=O)c1cccnc1OO | 3.224
C-S: C[S](=O)=O + OOc1[c]cccn1 | 3.557
C-O: CS(=O)(=O)c1[c]nccc1 + [O]O | 3.699
O-O: CS(=O)(=O)c1cccnc1[O] + [OH] | 1.362
C-H: [CH2]S(=O)(=O)c1cccnc1OO + [H] | 4.533
C-H: CS(=O)(=O)c1[c]ccnc1OO + [H] | 5.008
C-H: CS(=O)(=O)c1c[c]cnc1OO + [H] | 5.021
C-H: CS(=O)(=O)c1cc[c]nc1OO + [H] | 4.781
O-H: CS(=O)(=O)c1cccnc1O[O] + [H] | 4.119